Computed isomers (gas phase, 298.15 K)

**C13H15NO2S (±3 kJ/mol)**

isomer	enthalpy above the lowest of these (kJ/mol)
O=C(N[C@@]12OCC[C@@H]1CCS2)c1ccccc1	0.0
CN(C)c1cccc2cc(S(C)(=O)=O)ccc12	83.0
CS(=O)(=O)[C@@H]1CNC[C@H]1C#Cc1ccccc1	237.0

**C12H20O3Si (±3 kJ/mol)**

isomer	enthalpy above the lowest of these (kJ/mol)
COc1ccc(C(O)(O)C[Si](C)(C)C)cc1	0.0
CO[C@@](O)(COc1ccccc1)[Si](C)(C)C	78.4

**C13H13NO3 (±1.1 kJ/mol)**

isomer	enthalpy above the lowest of these (kJ/mol)
C#Cc1ccc2c(c1C=O)[C@@H](OC)[C@@H](O)CN2	0.0
C#Cc1ccc2c(c1C=O)[C@@H](OC)[C@H](O)CN2	0.4

**C8H11BN2O3 (±1 kJ/mol)**

isomer	enthalpy above the lowest of these (kJ/mol)
Nc1ccc(/C(CB(O)O)=N/O)cc1	0.0
Nc1ccc(/C(CB(O)O)=N\O)cc1	13.0

**C10H11F3O (±1 kJ/mol)**

isomer	enthalpy above the lowest of these (kJ/mol)
C=C/C=C(/C(=O)C(F)(F)F)C1CCC1	0.0
C=C/C=C(\C(=O)C(F)(F)F)C1CCC1	6.3

**C16H25N7O (±4 kJ/mol)**

isomer	enthalpy above the lowest of these (kJ/mol)
CCc1n[nH]c(CCn2cc3c(n2)NC[C@@H]2[C@H](CC[C@@H]2NO)C3)n1	0.0
c1nnn(CN(CCC[C@@]23CCCC[C@H]2CCC3)c2nnco2)n1	50.4